**Geometry of ONCOc1c(Cl)cc(Cl)c(F)c1F, C7H5Cl2F2NO2, calculated (gas phase, Å, at the energy minimum)**

Rotational constants (GHz): 0.787, 0.392, 0.303

19
C7H5Cl2F2NO2
F 0.6168 2.2690 2.6448
F 0.1098 -0.3461 2.4430
C -0.6918 -0.1027 0.2421
C -0.1916 2.6476 0.4552
C -0.1595 0.4457 1.4049
C 0.1005 1.8019 1.5147
C 0.1125 -2.3419 0.1768
C -0.9805 0.7663 -0.8105
H 2.3892 -1.4974 -1.4632
Cl 0.1275 4.3286 0.6037
C -0.7390 2.1279 -0.7098
N 0.8076 -2.4576 -1.0639
H 0.8218 -2.0696 0.9533
O 1.4817 -1.2184 -1.3233
Cl -1.6337 0.1262 -2.2679
H -0.3434 -3.3047 0.3896
H -0.9652 2.7823 -1.5370
H 0.1296 -2.5346 -1.8155
O -0.9923 -1.4226 0.1632